## Geometry (calculated, isolated molecules, Å, at the energy minimum)

34
C13H12N6OS2
H -0.432 1.062 -0.433
H 0.652 5.833 2.373
C 0.580 4.826 1.993
H 0.047 0.414 -2.679
S 2.430 -1.069 -3.382
C -2.154 -0.623 1.334
N 3.035 -2.639 -3.269
C -1.079 -1.300 0.755
H -0.855 -0.857 -1.877
C 1.146 -1.371 -2.316
N -0.082 2.579 1.420
N -3.519 -2.545 0.971
C 1.255 -2.685 -1.934
N 1.498 4.257 1.262
C 1.978 2.166 0.132
H -1.261 1.082 1.600
C 0.274 -0.669 0.625
H 2.496 0.559 -1.056
C -3.363 -1.305 1.426
C 0.362 0.324 -0.554
N -1.242 -2.545 0.286
C -2.444 -3.100 0.414
H -2.556 -4.105 0.032
H -4.216 -0.822 1.886
H 0.521 -0.131 1.543
C 1.087 2.986 0.947
C 1.683 1.030 -0.515
O -2.094 0.632 1.828
N 2.312 -3.353 -2.480
S -0.750 3.808 2.289
H 2.977 2.571 0.056
H 1.014 -1.458 0.499
H 0.582 -3.195 -1.262
C 0.115 -0.359 -1.914

Structure: Oc1cncnc1C[C@@H](/C=C\c1ncsn1)Cc1cnns1

34
C11H19NO2S
H 0.442 3.661 1.212
H -0.909 4.277 0.270
C -0.559 3.421 0.846
C -0.492 1.058 1.099
H 0.469 1.131 1.628
H -1.508 1.104 3.039
C -0.600 -2.505 -1.554
H 2.620 -1.885 -1.029
C 0.671 2.013 -0.934
S 0.631 0.430 -1.819
H 1.469 -0.529 0.209
C 2.135 -3.942 -1.086
H -1.092 3.447 2.967
H -2.564 1.209 1.637
C -0.631 -0.349 0.545
H -0.513 -3.571 -1.754
H 0.944 -3.677 0.302
C 0.548 -0.693 -0.355
C -0.496 2.138 0.020
O 2.902 -4.599 -1.732
H -0.662 -1.974 -2.509
C -1.599 1.526 2.039
H -1.567 -0.419 -0.014
C -1.493 3.071 2.028
H 1.618 2.105 -0.396
C 1.798 -2.491 -1.410
H 0.650 2.778 -1.710
H 1.784 -2.376 -2.496
H -1.517 -2.339 -0.997
H -0.665 -1.082 1.356
H -1.424 2.032 -0.553
H -2.474 3.523 1.899
N 0.557 -2.085 -0.762
O 1.526 -4.406 0.014

Structure: CN(CC(=O)O)[C@@H]1C[C@@H]2CCC[C@H]2CS1